Computed forces (±0.00018 hartree/bohr), one bond to hydrogen stretched or pressed. Atoms in the order of the SMILES, hydrogens last

molecule,bond,relaxed length (bohr),length (bohr),"force on H, away from its neighbour (hartree/bohr)",energy above the relaxed shape (hartree)
C=C(C)[C@@H]1C[C@@H]1CC(=O)O,C1–H11,2.044,1.881,0.0754,0.0057
COc1cccc(/C=C/SC)c1,C11–H21,2.054,1.808,0.1250,0.0135
CO/C(CCC(C)=O)=N\CCC(=O)O,C4–H19,2.063,2.681,-0.0862,0.0362
COCCC(N)=S,C3–H12,2.072,1.823,0.1197,0.0130
C=C[C@@H](N/C=C/c1ccco1)[Si](C)(C)C,C6–H22,2.041,2.451,-0.0831,0.0208
C#C[C@@H](CN)CF,N5–H13,1.908,1.680,0.1556,0.0155
ClCCOCOCBr,C5–H13,2.058,1.894,0.0724,0.0054